## Reaction thermochemistry (computed, gas phase, 298.15 K, machine-learned potential, ±0.6 kcal/mol)

| reaction | type | heat of reaction (kcal/mol) |
| --- | --- | --- |
| Clc1cc2scnc2cn1 + Cl ⇌ c1cc2scnc2cn1 + ClCl | reverse of the chlorination of the aromatic ring | 29.8 |
| O=[N+]([O-])c1nccc2scnc12 + O ⇌ c1cc2scnc2cn1 + O[N+](=O)[O-] | reverse of the nitration of the aromatic ring with nitric acid | 23.8 |
| CN(C)CC#CCN + Br ⇌ CN(C)CC#CCBr + N | reverse of the exchange of bromine for amino | -3.7 |
| CN(C)C(Cl)C#CCBr + Cl ⇌ CN(C)CC#CCBr + ClCl | reverse of the chlorination of a saturated carbon | 31.9 |
| Nc1nccc(CCCl)n1 + Cl ⇌ CCc1ccnc(N)n1 + ClCl | reverse of the chlorination of a saturated carbon | 28.8 |
| CCc1cc(Cl)nc(N)n1 + Cl ⇌ CCc1ccnc(N)n1 + ClCl | reverse of the chlorination of the aromatic ring | 31.6 |
| CCBr + O=C=O ⇌ O=C(O)CCBr | reverse of the loss of carbon dioxide | 7.8 |
| CCCBr + O=CO ⇌ O=C(O)CCBr + C | reverse of the exchange of groups with methane | -8.5 |
| CCC(=NC)c1cccc(C(F)(F)F)c1 + O ⇌ CCC(=O)c1cccc(C(F)(F)F)c1 + CN | reverse of the imine formation with methylamine | -0.5 |
| CCC(=NO)c1cccc(C(F)(F)F)c1 + O ⇌ CCC(=O)c1cccc(C(F)(F)F)c1 + NO | reverse of the oxime formation | 9.9 |
| CNC(=O)NCNC(C)=O + O=C=O ⇌ CC(=O)NCNC(=O)NCC(=O)O | reverse of the loss of carbon dioxide | 6.1 |
| CC(=O)O + NCNC(=O)NCC(=O)O ⇌ CC(=O)NCNC(=O)NCC(=O)O + O | reverse of the hydrolysis of the C(=O)-N bond | -6.9 |